Calculated deprotonation enthalpies (isolated molecules, 298.15 K, ±2 kJ/mol)

**CC(=O)NCN=CCN(C)C**

ion formed: atom | deprotonation enthalpy (kJ/mol)
CC(=O)[N-]CN=CCN(C)C: N | 1491
[CH2-]C(=O)NCN=CCN(C)C: C | 1552

**CC(=O)NCN=CCOC(C)=O**

CC(=O)[N-]CN=CCOC(C)=O: N | 1483
[CH2-]C(=O)OCC=NCNC(C)=O: C | 1489
[CH2-]C(=O)NCN=CCOC(C)=O: C | 1546

**CC(=O)NCN=CCS(C)(=O)=O**

CC(=O)NCN=C[CH-]S(C)(=O)=O: C | 1416
CC(=O)[N-]CN=CCS(C)(=O)=O: N | 1446
[CH2-]S(=O)(=O)CC=NCNC(C)=O: C | 1481
[CH2-]C(=O)NCN=CCS(C)(=O)=O: C | 1507

**CC(=O)NCN=CC[N+](=O)[O-]**

CC(=O)NCN=C[CH-][N+](=O)[O-]: C | 1377
CC(=O)[N-]CN=CC[N+](=O)[O-]: N | 1459
[CH2-]C(=O)NCN=CC[N+](=O)[O-]: C | 1521